# Calculated conformers of CNCOc1nnc(CCO)n1C(F)(F)F (gas phase, atoms numbered as in the SMILES, hydrogens last, ±0.4 kJ/mol)

conformer  shape                                                                                                                     relative energy (kJ/mol)
1          C1-N2-C3-O4 -62°; N2-C3-O4-C5 177°; C3-O4-C5-N6 4°; N7-C8-C9-C10 -4°; C8-C9-C10-O11 63°; hydrogen bond O11-H···N7 2.14 Å  0.0
2          C1-N2-C3-O4 -58°; N2-C3-O4-C5 -67°; C3-O4-C5-N6 -1°; N7-C8-C9-C10 89°; C8-C9-C10-O11 60°                                  5.1
3          C1-N2-C3-O4 138°; N2-C3-O4-C5 68°; C3-O4-C5-N6 3°; N7-C8-C9-C10 -5°; C8-C9-C10-O11 63°; hydrogen bond O11-H···N7 2.13 Å   11.0
4          C1-N2-C3-O4 -62°; N2-C3-O4-C5 178°; C3-O4-C5-N6 2°; N7-C8-C9-C10 90°; C8-C9-C10-O11 62°                                   13.6
5          C1-N2-C3-O4 -63°; N2-C3-O4-C5 178°; C3-O4-C5-N6 2°; N7-C8-C9-C10 -1°; C8-C9-C10-O11 -178°                                 16.3